**Isomers (calculated, gas phase, 298.15 K, ±0.3 kcal/mol)**

C6H6F4O

| isomer | ΔH relative to the lowest isomer listed (kcal/mol) |
| --- | --- |
| O=C1[C@@H](C(F)(F)F)CC[C@H]1F | 0.7 |
| O=C1[C@H](F)CC[C@H]1C(F)(F)F | 0.0 |

C8H15N8O3P

| isomer | ΔH relative to the lowest isomer listed (kcal/mol) |
| --- | --- |
| CP(C)c1nnn([C@H](O)c2noc([C@H](CO)NN)n2)n1 | 1.3 |
| CP(C)c1nnn([C@H](O)c2noc([C@@H](CO)NN)n2)n1 | 0.0 |